## Computed proton affinities (gas phase, 298.15 K, from a machine-learned potential, ±0.4 kcal/mol)

### NCCN=C=O

ion formed: atom; proton affinity (kcal/mol)
- [NH3+]CCN=C=O: N; 214.8

### NCN=C=O

- [NH3+]CN=C=O: N; 205.5

### O=C=NCC1CO1

- O=C=NCC1C[OH+]1: O; 190.5
- O=C=[NH+]CC1CO1: N; 186.6
- [OH+]=C=NCC1CO1: O; 173.5

### O=C=NCCC(=O)O

- O=C=NCCC(O)=[OH+]: O; 196.1
- O=C=[NH+]CCC(=O)O: N; 194.8
- O=C(O)CCN=C=[OH+]: O; 177.8